Calculated reaction thermochemistry (isolated molecules, 298.15 K, ±0.017 to 0.03 eV):

reaction: type; ΔH (eV); ΔG (eV)
CSC=CCc1ccccc1 + [H][H] (hydrogen) → CSCCCc1ccccc1: hydrogenation of the C=C bond; -1.228; -0.835
CSC=CCc1ccccc1 + BrBr (bromine) → CSC(Br)C(Br)Cc1ccccc1: addition of bromine to the C=C bond; -1.200; -0.674
CSC=CCc1ccccc1 + OO (hydrogen peroxide) → CS(=O)C=CCc1ccccc1 + O (water): oxidation of the sulfur atom with hydrogen peroxide; -2.243; -2.168
CSC=CCc1ccccc1 + ClCl (chlorine) → ClCSC=CCc1ccccc1 + Cl (hydrogen chloride): chlorination of a saturated carbon; -1.159; -1.115
CSC=CCc1ccccc1 + O (water) → CSCC(O)Cc1ccccc1: addition of water to the C=C bond; -0.525; -0.021
CSC=CCc1ccccc1 + ClCl (chlorine) → CSC=CC(Cl)c1ccccc1 + Cl (hydrogen chloride): chlorination of a saturated carbon; -1.257; -1.227
CSC=CCc1ccccc1 + O[N+](=O)[O-] (nitric acid) → CSC=CCc1cccc([N+](=O)[O-])c1 + O (water): nitration of the aromatic ring with nitric acid; -1.348; -1.276
CSC=CCc1ccccc1 + C (methane) → CC=CSC + Cc1ccccc1 (toluene): exchange of groups with methane; 0.123; -0.036
CSC=CCl + Br (hydrogen bromide) → CSCC(Cl)Br: addition of hydrogen bromide to the C=C bond; -0.560; -0.088
CSC=CCl + C=CC=C (1,3-butadiene) → CSC1CC=CCC1Cl: Diels-Alder reaction with 1,3-butadiene; -1.768; -1.118
CSC=CCl + O (water) → CSC(O)CCl: addition of water to the C=C bond; -0.481; 0.014
CSC=CCl + BrBr (bromine) → CSC(Br)C(Cl)Br: addition of bromine to the C=C bond; -0.913; -0.414
CSC=CCl + OO (hydrogen peroxide) → CS(=O)C=CCl + O (water): oxidation of the sulfur atom with hydrogen peroxide; -2.140; -2.063
CSC=CCl + Cl (hydrogen chloride) → CSC(Cl)CCl: addition of hydrogen chloride to the C=C bond; -0.539; -0.073
CSC=CCl + Cl (hydrogen chloride) → CSCC(Cl)Cl: addition of hydrogen chloride to the C=C bond; -0.487; -0.017
CSC=CCl + [H][H] (hydrogen) → CSCCCl: hydrogenation of the C=C bond; -1.254; -0.885